# Isomers (computed, isolated molecules, 298.15 K)

## C14H21N (±0.2 kcal/mol)

isomer: relative enthalpy (kcal/mol)
CN(C)/C=C/c1cccc(C(C)(C)C)c1: 0.0
CN(C)/C=C\c1cccc(C(C)(C)C)c1: 3.6

## C9H18N2O (±0.2 kcal/mol)

CC(C)[C@H]1CCC[C@@H](C(N)=O)N1: 0.0
CC(C)[C@H]1CCC[C@H](C(N)=O)N1: 2.8

## C13H15Cl (±0.6 kcal/mol)

CC#C[C@H](Cl)CCCc1ccccc1: 31.1
C=C[C@H]1CC[C@@H](c2ccc(Cl)cc2)C1: 7.5
CC[C@H]1CCC=C1c1ccc(Cl)cc1: 0.7
CC(C)/C=C/C=C/c1ccc(Cl)cc1: 11.6
CC(C)C=C=CCc1ccc(Cl)cc1: 28.5
C/C(=C/C1CCC1)c1ccc(Cl)cc1: 22.5
CC(C)(C)CC#Cc1ccc(Cl)cc1: 23.9
ClCc1cccc(/C=C/C2CCC2)c1: 23.2
ClC[C@H]1C=CCC[C@@H]1c1ccccc1: 0.0
Clc1ccc([C@H]2CC[C@@H]2C2CC2)cc1: 30.6

## C9H13NO3 (±0.6 kcal/mol)

COC(O)(Cc1ccncc1)OC: 13.0
C=C[C@H]1CCN(C(=O)OC)C(=O)C1: 0.0

## C11H18S (±0.2 kcal/mol)

C1CC[C@H]2S[C@H]3CCC[C@H]3[C@H]2C1: 3.5
C1CC[C@H]2S[C@@H]3CCC[C@H]3[C@H]2C1: 8.0
C1CC[C@H]2S[C@H]3CCC[C@H]3[C@@H]2C1: 0.0
C1CC[C@H]2S[C@H]3CCC[C@@H]3[C@H]2C1: 8.0

## C12H19BN6O3S (±0.3 kcal/mol)

O=C(Nc1nsnc1B(O)O)[C@H]1CCCC[C@H]1/N=N/[C@H]1CCN1: 0.8
O=C(Nc1nsnc1B(O)O)[C@H]1CCCC[C@@H]1/N=N/[C@H]1CCN1: 0.0
O=C(Nc1nsnc1B(O)O)[C@H]1CCCC[C@H]1/N=N/[C@@H]1CCN1: 1.7
O=C(Nc1nsnc1B(O)O)[C@H]1CCCC[C@H]1/N=N\[C@@H]1CCN1: 14.1

## C12H10N4 (±0.7 kcal/mol)

c1ccc(Nc2cnc3[nH]cnc3c2)cc1: 0.0
C#Cc1ccc(N(C)c2ncccn2)nc1: 46.4

## C7H11NO5 (±0.6 kcal/mol)

CC(=O)NCOC(=O)[C@H](O)C(C)=O: 18.5
CC(=O)OCC(=O)NCCC(=O)O: 0.0
CC(=O)COC(=O)OCNC(C)=O: 14.7
CC(=O)OCC(=O)O/N=C\CCO: 65.1
CC(=O)CN[C@H](OC(C)=O)C(=O)O: 17.2